## Electron affinities of radicals, computed (isolated molecules, 298.15 K, machine-learned potential, ±2 kJ/mol)

radical: anion; electron affinity (kJ/mol)
- [NH]C1Cc2nsnc2C1: [NH-]C1Cc2nsnc2C1; 146.0
- O=C([CH]Cl)OCS: O=C([CH-]Cl)OCS; 214.6
- NCCNC(=O)OC[S]: NCCNC(=O)OC[S-]; 235.8
- O=C(CCl)OC[S]: O=C(CCl)OC[S-]; 260.4
- NCC[N]C(=O)OCS: NCC[N-]C(=O)OCS; 299.1